## Bond dissociation enthalpies, calculated (isolated molecules, 298.15 K, from a machine-learned potential, ±2 kJ/mol)

### O=C(c1ccncc1)C1CC1

{"bond": "C-C", "radicals_formed": "O=[C]C1CC1 + [c]1ccncc1", "bond_dissociation_enthalpy_kj_per_mol": 402.6}
{"bond": "C-C", "radicals_formed": "O=[C]c1ccncc1 + [CH]1CC1", "bond_dissociation_enthalpy_kj_per_mol": 404.3}
{"bond": "C-H", "radicals_formed": "O=C(c1[c]cncc1)C1CC1 + [H]", "bond_dissociation_enthalpy_kj_per_mol": 467.6}
{"bond": "C-H", "radicals_formed": "O=C(c1c[c]ncc1)C1CC1 + [H]", "bond_dissociation_enthalpy_kj_per_mol": 449.6}
{"bond": "C-H", "radicals_formed": "O=C([C]1CC1)c1ccncc1 + [H]", "bond_dissociation_enthalpy_kj_per_mol": 437.0}
{"bond": "C-H", "radicals_formed": "O=C(c1ccncc1)C1[CH]C1 + [H]", "bond_dissociation_enthalpy_kj_per_mol": 457.5}

### O=C(CO)C(O)CCl

{"bond": "C-C", "radicals_formed": "O=[C]C(O)CCl + [CH2]O", "bond_dissociation_enthalpy_kj_per_mol": 349.8}
{"bond": "C-O", "radicals_formed": "[CH2]C(=O)C(O)CCl + [OH]", "bond_dissociation_enthalpy_kj_per_mol": 369.7}
{"bond": "C-C", "radicals_formed": "O=[C]CO + O[CH]CCl", "bond_dissociation_enthalpy_kj_per_mol": 335.6}
{"bond": "C-O", "radicals_formed": "O=C([CH]CCl)CO + [OH]", "bond_dissociation_enthalpy_kj_per_mol": 369.1}
{"bond": "C-C", "radicals_formed": "O=C([CH]O)CO + [CH2]Cl", "bond_dissociation_enthalpy_kj_per_mol": 291.1}
{"bond": "C-Cl", "radicals_formed": "[CH2]C(O)C(=O)CO + [Cl]", "bond_dissociation_enthalpy_kj_per_mol": 351.9}
{"bond": "C-H", "radicals_formed": "O=C([CH]O)C(O)CCl + [H]", "bond_dissociation_enthalpy_kj_per_mol": 332.1}
{"bond": "O-H", "radicals_formed": "[O]CC(=O)C(O)CCl + [H]", "bond_dissociation_enthalpy_kj_per_mol": 447.4}
{"bond": "C-H", "radicals_formed": "O=C(CO)[C](O)CCl + [H]", "bond_dissociation_enthalpy_kj_per_mol": 333.8}
{"bond": "O-H", "radicals_formed": "[O]C(CCl)C(=O)CO + [H]", "bond_dissociation_enthalpy_kj_per_mol": 452.8}
{"bond": "C-H", "radicals_formed": "O=C(CO)C(O)[CH]Cl + [H]", "bond_dissociation_enthalpy_kj_per_mol": 410.1}

### C=C(C1CO1)C(C)(C)C

{"bond": "C-C", "radicals_formed": "C=[C]C(C)(C)C + [CH]1CO1", "bond_dissociation_enthalpy_kj_per_mol": 433.4}
{"bond": "C-C", "radicals_formed": "C=[C]C1CO1 + C[C](C)C", "bond_dissociation_enthalpy_kj_per_mol": 399.0}
{"bond": "C-C", "radicals_formed": "C=C([C](C)C)C1CO1 + [CH3]", "bond_dissociation_enthalpy_kj_per_mol": 313.3}
{"bond": "C-H", "radicals_formed": "[CH]=C(C1CO1)C(C)(C)C + [H]", "bond_dissociation_enthalpy_kj_per_mol": 467.8}
{"bond": "C-H", "radicals_formed": "C=C([C]1CO1)C(C)(C)C + [H]", "bond_dissociation_enthalpy_kj_per_mol": 393.7}
{"bond": "C-H", "radicals_formed": "C=C(C1[CH]O1)C(C)(C)C + [H]", "bond_dissociation_enthalpy_kj_per_mol": 434.1}
{"bond": "C-H", "radicals_formed": "[CH2]C(C)(C)C(=C)C1CO1 + [H]", "bond_dissociation_enthalpy_kj_per_mol": 429.3}

### N#COCc1nn[nH]n1

{"bond": "C-O", "radicals_formed": "[C]#N + [O]Cc1nn[nH]n1", "bond_dissociation_enthalpy_kj_per_mol": 451.8}
{"bond": "C-O", "radicals_formed": "N#C[O] + [CH2]c1nn[nH]n1", "bond_dissociation_enthalpy_kj_per_mol": 223.4}
{"bond": "C-C", "radicals_formed": "[CH2]OC#N + [c]1nn[nH]n1", "bond_dissociation_enthalpy_kj_per_mol": 469.7}
{"bond": "C-H", "radicals_formed": "N#CO[CH]c1nn[nH]n1 + [H]", "bond_dissociation_enthalpy_kj_per_mol": 389.5}
{"bond": "N-H", "radicals_formed": "N#COCC1=N[N]N=N1 + [H]", "bond_dissociation_enthalpy_kj_per_mol": 481.9}

### O=S(=O)(NC(F)F)c1ccco1

{"bond": "N-S", "radicals_formed": "O=[S](=O)c1ccco1 + [NH]C(F)F", "bond_dissociation_enthalpy_kj_per_mol": 323.0}
{"bond": "C-N", "radicals_formed": "[NH]S(=O)(=O)c1ccco1 + F[CH]F", "bond_dissociation_enthalpy_kj_per_mol": 416.1}
{"bond": "C-F", "radicals_formed": "O=S(=O)(N[CH]F)c1ccco1 + [F]", "bond_dissociation_enthalpy_kj_per_mol": 508.5}
{"bond": "C-S", "radicals_formed": "O=[S](=O)NC(F)F + [c]1ccco1", "bond_dissociation_enthalpy_kj_per_mol": 378.7}
{"bond": "N-H", "radicals_formed": "O=S(=O)([N]C(F)F)c1ccco1 + [H]", "bond_dissociation_enthalpy_kj_per_mol": 462.6}
{"bond": "C-H", "radicals_formed": "O=S(=O)(N[C](F)F)c1ccco1 + [H]", "bond_dissociation_enthalpy_kj_per_mol": 439.0}
{"bond": "C-H", "radicals_formed": "O=S(=O)(NC(F)F)c1[c]cco1 + [H]", "bond_dissociation_enthalpy_kj_per_mol": 509.7}
{"bond": "C-H", "radicals_formed": "O=S(=O)(NC(F)F)c1c[c]co1 + [H]", "bond_dissociation_enthalpy_kj_per_mol": 504.7}
{"bond": "C-H", "radicals_formed": "O=S(=O)(NC(F)F)c1cc[c]o1 + [H]", "bond_dissociation_enthalpy_kj_per_mol": 504.5}

### CN(C)COC(=O)NCCc1ccccc1

{"bond": "C-N", "radicals_formed": "[CH3] + C[N]COC(=O)NCCc1ccccc1", "bond_dissociation_enthalpy_kj_per_mol": 348.0}
{"bond": "C-N", "radicals_formed": "C[N]C + [CH2]OC(=O)NCCc1ccccc1", "bond_dissociation_enthalpy_kj_per_mol": 350.8}
{"bond": "C-O", "radicals_formed": "[CH2]N(C)C + [O]C(=O)NCCc1ccccc1", "bond_dissociation_enthalpy_kj_per_mol": 359.1}
{"bond": "C-O", "radicals_formed": "CN(C)C[O] + O=[C]NCCc1ccccc1", "bond_dissociation_enthalpy_kj_per_mol": 417.7}
{"bond": "C-N", "radicals_formed": "CN(C)CO[C]=O + [NH]CCc1ccccc1", "bond_dissociation_enthalpy_kj_per_mol": 423.8}
{"bond": "C-N", "radicals_formed": "CN(C)COC([NH])=O + [CH2]Cc1ccccc1", "bond_dissociation_enthalpy_kj_per_mol": 409.3}
{"bond": "C-C", "radicals_formed": "[CH2]NC(=O)OCN(C)C + [CH2]c1ccccc1", "bond_dissociation_enthalpy_kj_per_mol": 308.1}
{"bond": "C-C", "radicals_formed": "[CH2]CNC(=O)OCN(C)C + [c]1ccccc1", "bond_dissociation_enthalpy_kj_per_mol": 438.2}
{"bond": "C-H", "radicals_formed": "[CH2]N(C)COC(=O)NCCc1ccccc1 + [H]", "bond_dissociation_enthalpy_kj_per_mol": 395.2}
{"bond": "C-H", "radicals_formed": "CN(C)[CH]OC(=O)NCCc1ccccc1 + [H]", "bond_dissociation_enthalpy_kj_per_mol": 404.7}
{"bond": "N-H", "radicals_formed": "CN(C)COC(=O)[N]CCc1ccccc1 + [H]", "bond_dissociation_enthalpy_kj_per_mol": 457.4}
{"bond": "C-H", "radicals_formed": "CN(C)COC(=O)N[CH]Cc1ccccc1 + [H]", "bond_dissociation_enthalpy_kj_per_mol": 393.2}
{"bond": "C-H", "radicals_formed": "CN(C)COC(=O)NC[CH]c1ccccc1 + [H]", "bond_dissociation_enthalpy_kj_per_mol": 387.3}
{"bond": "C-H", "radicals_formed": "CN(C)COC(=O)NCCc1[c]cccc1 + [H]", "bond_dissociation_enthalpy_kj_per_mol": 468.5}
{"bond": "C-H", "radicals_formed": "CN(C)COC(=O)NCCc1c[c]ccc1 + [H]", "bond_dissociation_enthalpy_kj_per_mol": 470.7}
{"bond": "C-H", "radicals_formed": "CN(C)COC(=O)NCCc1cc[c]cc1 + [H]", "bond_dissociation_enthalpy_kj_per_mol": 472.3}

### CC(=O)NCOC(=O)NCN

{"bond": "C-C", "radicals_formed": "[CH3] + NCNC(=O)OCN[C]=O", "bond_dissociation_enthalpy_kj_per_mol": 372.8}
{"bond": "C-N", "radicals_formed": "C[C]=O + [NH]COC(=O)NCN", "bond_dissociation_enthalpy_kj_per_mol": 412.5}
{"bond": "C-N", "radicals_formed": "CC([NH])=O + [CH2]OC(=O)NCN", "bond_dissociation_enthalpy_kj_per_mol": 416.6}
{"bond": "C-O", "radicals_formed": "[CH2]NC(C)=O + NCNC([O])=O", "bond_dissociation_enthalpy_kj_per_mol": 367.5}
{"bond": "C-O", "radicals_formed": "CC(=O)NC[O] + NCN[C]=O", "bond_dissociation_enthalpy_kj_per_mol": 423.6}
{"bond": "C-N", "radicals_formed": "CC(=O)NCO[C]=O + [NH]CN", "bond_dissociation_enthalpy_kj_per_mol": 433.3}
{"bond": "C-N", "radicals_formed": "CC(=O)NCOC([NH])=O + [CH2]N", "bond_dissociation_enthalpy_kj_per_mol": 393.3}
{"bond": "C-N", "radicals_formed": "[CH2]NC(=O)OCNC(C)=O + [NH2]", "bond_dissociation_enthalpy_kj_per_mol": 349.7}
{"bond": "C-H", "radicals_formed": "[CH2]C(=O)NCOC(=O)NCN + [H]", "bond_dissociation_enthalpy_kj_per_mol": 411.7}
{"bond": "N-H", "radicals_formed": "CC(=O)[N]COC(=O)NCN + [H]", "bond_dissociation_enthalpy_kj_per_mol": 469.0}
{"bond": "C-H", "radicals_formed": "CC(=O)N[CH]OC(=O)NCN + [H]", "bond_dissociation_enthalpy_kj_per_mol": 410.6}
{"bond": "N-H", "radicals_formed": "CC(=O)NCOC(=O)[N]CN + [H]", "bond_dissociation_enthalpy_kj_per_mol": 459.9}
{"bond": "C-H", "radicals_formed": "CC(=O)NCOC(=O)N[CH]N + [H]", "bond_dissociation_enthalpy_kj_per_mol": 394.5}
{"bond": "N-H", "radicals_formed": "CC(=O)NCOC(=O)NC[NH] + [H]", "bond_dissociation_enthalpy_kj_per_mol": 429.0}

### OCc1ccnc(O)c1

{"bond": "C-O", "radicals_formed": "[OH] + [CH2]c1ccnc(O)c1", "bond_dissociation_enthalpy_kj_per_mol": 344.3}
{"bond": "C-C", "radicals_formed": "[CH2]O + Oc1c[c]ccn1", "bond_dissociation_enthalpy_kj_per_mol": 415.1}
{"bond": "C-O", "radicals_formed": "OCc1c[c]ncc1 + [OH]", "bond_dissociation_enthalpy_kj_per_mol": 481.7}
{"bond": "O-H", "radicals_formed": "[O]Cc1ccnc(O)c1 + [H]", "bond_dissociation_enthalpy_kj_per_mol": 439.6}
{"bond": "C-H", "radicals_formed": "O[CH]c1ccnc(O)c1 + [H]", "bond_dissociation_enthalpy_kj_per_mol": 347.5}
{"bond": "C-H", "radicals_formed": "OCc1[c]cnc(O)c1 + [H]", "bond_dissociation_enthalpy_kj_per_mol": 480.7}
{"bond": "C-H", "radicals_formed": "OCc1c[c]nc(O)c1 + [H]", "bond_dissociation_enthalpy_kj_per_mol": 454.4}
{"bond": "O-H", "radicals_formed": "[O]c1cc(CO)ccn1 + [H]", "bond_dissociation_enthalpy_kj_per_mol": 406.6}
{"bond": "C-H", "radicals_formed": "OCc1[c]c(O)ncc1 + [H]", "bond_dissociation_enthalpy_kj_per_mol": 480.3}